Isomers, calculated (gas phase, 298.15 K)

**C4H3ClF6O (±2 kJ/mol)**

{"isomer": "FC(F)(F)OC[C@H](Cl)C(F)(F)F", "relative_enthalpy_kj_per_mol": 16}
{"isomer": "FC(F)(F)C[C@H](Cl)OC(F)(F)F", "relative_enthalpy_kj_per_mol": 0}

**C7H14BrNO3S2 (±1 kJ/mol)**

{"isomer": "CO[C@H]1C[C@@H](SCS(N)(=O)=O)C[C@@H]1Br", "relative_enthalpy_kj_per_mol": 0}
{"isomer": "CO[C@H]1C[C@H](SCS(N)(=O)=O)C[C@@H]1Br", "relative_enthalpy_kj_per_mol": 1}
{"isomer": "CO[C@H]1C[C@H](SCS(N)(=O)=O)C[C@H]1Br", "relative_enthalpy_kj_per_mol": 4}
{"isomer": "CO[C@H]1C[C@@H](SCS(N)(=O)=O)C[C@H]1Br", "relative_enthalpy_kj_per_mol": 5}

**C6H10BrN3O (±2 kJ/mol)**

{"isomer": "CCCN(C)c1nonc1Br", "relative_enthalpy_kj_per_mol": 285}
{"isomer": "N#CCNC(=O)[C@H](CN)CBr", "relative_enthalpy_kj_per_mol": 0}

**C7H11BrO2 (±0.8 kJ/mol)**

{"isomer": "O=C1CC[C@H](Br)C[C@H]1CO", "relative_enthalpy_kj_per_mol": 0}
{"isomer": "O=C1CC[C@H](Br)C[C@@H]1CO", "relative_enthalpy_kj_per_mol": 4}

**C6H7FO3 (±0.8 kJ/mol)**

{"isomer": "C=CO[C@H](/C=C\\F)C(=O)O", "relative_enthalpy_kj_per_mol": 1}
{"isomer": "C=CO[C@H](/C=C/F)C(=O)O", "relative_enthalpy_kj_per_mol": 0}

**C5H9FO (±0.7 kJ/mol)**

{"isomer": "CC/C=C/OCF", "relative_enthalpy_kj_per_mol": 0}
{"isomer": "CC/C=C\\OCF", "relative_enthalpy_kj_per_mol": 0}